Conformers, calculated (gas phase, atoms numbered as in the SMILES, hydrogens last, machine-learned potential, ±0.1 kcal/mol)

**O=C(O)CNS(=O)(=O)CS**

conformer: shape | relative energy (kcal/mol)
1: O1-C2-O3-H11 0°; O1-C2-C4-N5 4°; C2-C4-N5-S6 -85°; C4-N5-S6-O7 -158°; N5-S6-C9-S10 58° | 0.00
2: O1-C2-O3-H11 0°; O1-C2-C4-N5 -1°; C2-C4-N5-S6 137°; C4-N5-S6-O7 -146°; N5-S6-C9-S10 -61° | 0.73
3: O1-C2-O3-H11 0°; O1-C2-C4-N5 9°; C2-C4-N5-S6 -166°; C4-N5-S6-O7 -175°; N5-S6-C9-S10 58° | 1.58
4: O1-C2-O3-H11 1°; O1-C2-C4-N5 2°; C2-C4-N5-S6 -134°; C4-N5-S6-O7 9°; N5-S6-C9-S10 54° | 2.08
5: O1-C2-O3-H11 3°; O1-C2-C4-N5 -161°; C2-C4-N5-S6 71°; C4-N5-S6-O7 -142°; N5-S6-C9-S10 -62° | 2.54

**O=C(O)CNS(=O)(=O)C[N+](=O)[O-]**

1: O1-C2-O3-H13 -1°; O1-C2-C4-N5 -7°; C2-C4-N5-S6 82°; C4-N5-S6-O7 155°; N5-S6-C9-N10 -69°; hydrogen bond N5-H···O12 2.28 Å | 0.00
2: O1-C2-O3-H13 0°; O1-C2-C4-N5 0°; C2-C4-N5-S6 142°; C4-N5-S6-O7 -13°; N5-S6-C9-N10 -73° | 1.44
3: O1-C2-O3-H13 4°; O1-C2-C4-N5 -95°; C2-C4-N5-S6 88°; C4-N5-S6-O7 43°; N5-S6-C9-N10 -65° | 1.83
4: O1-C2-O3-H13 -1°; O1-C2-C4-N5 -9°; C2-C4-N5-S6 174°; C4-N5-S6-O7 -178°; N5-S6-C9-N10 -59° | 2.09

**O=C(O)CS(=O)(=O)NCBr**

1: O1-C2-O3-H11 -1°; O1-C2-C4-S5 -29°; C2-C4-S5-O6 172°; C4-S5-N8-C9 83°; S5-N8-C9-Br10 -80°; hydrogen bond N8-H···O1 2.22 Å | 0.00
2: O1-C2-O3-H11 -1°; O1-C2-C4-S5 -23°; C2-C4-S5-O6 170°; C4-S5-N8-C9 82°; S5-N8-C9-Br10 -80°; hydrogen bond N8-H···O1 2.22 Å | 0.01
3: O1-C2-O3-H11 179°; O1-C2-C4-S5 -143°; C2-C4-S5-O6 176°; C4-S5-N8-C9 79°; S5-N8-C9-Br10 -84°; hydrogen bond O3-H···O7 1.86 Å | 3.52
4: O1-C2-O3-H11 -1°; O1-C2-C4-S5 -3°; C2-C4-S5-O6 -175°; C4-S5-N8-C9 -68°; S5-N8-C9-Br10 98° | 4.72

**O=C(O)CS(=O)(=O)NCO**

1: O1-C2-O3-H11 -3°; O1-C2-C4-S5 75°; C2-C4-S5-O6 33°; C4-S5-N8-C9 74°; S5-N8-C9-O10 -97°; hydrogen bond O10-H···O1 1.88 Å | 0.00
2: O1-C2-O3-H11 1°; O1-C2-C4-S5 -65°; C2-C4-S5-O6 172°; C4-S5-N8-C9 65°; S5-N8-C9-O10 -66°; hydrogen bond O10-H···O1 2.20 Å | 0.13
3: O1-C2-O3-H11 0°; O1-C2-C4-S5 42°; C2-C4-S5-O6 53°; C4-S5-N8-C9 -87°; S5-N8-C9-O10 55°; hydrogen bond N8-H···O1 2.17 Å | 1.17
4: O1-C2-O3-H11 0°; O1-C2-C4-S5 29°; C2-C4-S5-O6 54°; C4-S5-N8-C9 -77°; S5-N8-C9-O10 72°; hydrogen bond N8-H···O1 2.24 Å | 1.83
5: O1-C2-O3-H11 -1°; O1-C2-C4-S5 -34°; C2-C4-S5-O6 76°; C4-S5-N8-C9 99°; S5-N8-C9-O10 71°; hydrogen bond O10-H···O7 2.20 Å | 4.32